Calculated proton affinities (gas phase, 298.15 K, from a machine-learned potential, ±2 kJ/mol)

Cc1ccccc1C=O:

| ion formed | atom | proton affinity (kJ/mol) |
| --- | --- | --- |
| Cc1ccccc1C=[OH+] | O | 846 |

Cc1ccccc1CO:

| ion formed | atom | proton affinity (kJ/mol) |
| --- | --- | --- |
| Cc1ccccc1C[OH2+] | O | 804 |

Cc1ccccc1N:

| ion formed | atom | proton affinity (kJ/mol) |
| --- | --- | --- |
| Cc1ccccc1[NH3+] | N | 886 |

Cc1ccccc1N(C)C:

| ion formed | atom | proton affinity (kJ/mol) |
| --- | --- | --- |
| Cc1ccccc1[NH+](C)C | N | 954 |

Cc1ccccc1S:

| ion formed | atom | proton affinity (kJ/mol) |
| --- | --- | --- |
| Cc1ccccc1[SH2+] | S | 800 |